Enthalpies of isomers (calculated, gas phase, 298.15 K)

C11H11F2NO2 (±0.3 kcal/mol):

isomer: relative enthalpy (kcal/mol)
Nc1ccc(COC(=O)/C=C\C(F)F)cc1: 1.2
Nc1ccc(COC(=O)/C=C/C(F)F)cc1: 0.0

C6H14FOP (±0.4 kcal/mol):

COC[C@H](F)CP(C)C: 11.3
CP(C)[C@H](CO)CCF: 4.1
CP(C)C[C@H](F)CCO: 0.0

C6H7NO6 (±0.6 kcal/mol):

O=C(O)CC(=O)CCC(=O)[N+](=O)[O-]: 5.2
COC(=O)[C@H]1C[C@H]([N+](=O)[O-])OC1=O: 3.7
CC(=O)O[C@H]1C[C@H]([N+](=O)[O-])OC1=O: 2.2
CC(=O)O[C@H]1C[C@H]([N+](=O)[O-])C(=O)O1: 0.0

C7H9N3O (±0.5 kcal/mol):

C[C@H](/C=N/O)c1cccnn1: 42.5
NNc1ccc(/C=N/O)cc1: 36.5
C#C[C@H](CC)Oc1ncn[nH]1: 34.1
CN(c1cncnc1)[C@H]1CO1: 25.1
c1cc2c(nn1)OCCCN2: 15.5
CC(=O)c1cc(NN)ccn1: 0.0

C11H17B2F2NO5 (±0.3 kcal/mol):

C[C@](CCB(O)O)(c1cncc(O)c1)[C@@H](B(O)O)C(F)F: 0.9
C[C@](CCB(O)O)(c1cncc(O)c1)[C@H](B(O)O)C(F)F: 0.0

C5H4N2O4 (±0.2 kcal/mol):

N#C/C=C\C(=O)OC[N+](=O)[O-]: 2.3
N#C/C=C/C(=O)OC[N+](=O)[O-]: 0.0